Geometry and vibrations of C=C[C@@H](Cc1ccccc1)S/C=C/CN, C13H17NS (computed, gas phase, Å, at the energy minimum)

Vibrational wavenumbers, cm⁻¹: 24, 26, 38, 48, 65, 72, 115, 169, 177, 211, 240, 257, 291, 299, 328, 352, 368, 410, 448, 521, 569, 586, 629, 650, 710, 746, 755, 797, 841, 853, 858, 868, 881, 916, 929, 935, 958, 969, 987, 987, 1004, 1016, 1019, 1050, 1061, 1099, 1131, 1146, 1172, 1181, 1187, 1199, 1235, 1243, 1250, 1311, 1313, 1326, 1335, 1351, 1367, 1383, 1390, 1459, 1485, 1488, 1494, 1533, 1633, 1654, 1666, 1670, 1685, 3031, 3039, 3058, 3064, 3091, 3140, 3145, 3150, 3161, 3165, 3172, 3186, 3195, 3207, 3236, 3502, 3588
Zero-point energy: 709.1 kJ/mol
Entropy at 298.15 K (vibrations below 60 cm^-1 counted as 60): 540.2 J/(mol K)
Rotational constants (GHz): 1.268, 0.211, 0.203

32
C=C[C@@H](Cc1ccccc1)S/C=C/CN
C 1.5395 -0.6313 -1.0549
C 1.1585 -0.5257 0.2175
C -0.1185 0.1078 0.6563
C -0.9579 -0.8229 1.5423
C -1.4132 -2.0425 0.7893
C -2.5012 -1.9649 -0.0806
C -2.9056 -3.0737 -0.8146
C -2.2237 -4.2798 -0.6878
C -1.1398 -4.3686 0.1777
C -0.7390 -3.2559 0.9097
S 0.2136 1.6059 1.6495
C 1.0415 2.5979 0.4657
C 0.8705 3.9191 0.3903
C 1.6405 4.8316 -0.5267
N 2.6092 4.2245 -1.4235
H 2.4740 -1.1011 -1.3254
H 0.9144 -0.2615 -1.8575
H 1.7956 -0.9011 1.0119
H -0.7058 0.4061 -0.2139
H -0.3627 -1.1155 2.4099
H -1.8203 -0.2653 1.9115
H -3.0384 -1.0296 -0.1785
H -3.7533 -2.9982 -1.4811
H -2.5379 -5.1438 -1.2560
H -0.6063 -5.3027 0.2841
H 0.1061 -3.3297 1.5822
H 1.7573 2.0811 -0.1628
H 0.1372 4.3956 1.0336
H 0.9266 5.3949 -1.1318
H 2.1613 5.5769 0.0785
H 3.3176 3.7313 -0.8964
H 2.1602 3.5410 -2.0189